# Geometry (computed, isolated molecules, Å, at the energy minimum)

8
C3H2FNO
C -0.744 -0.149 -0.703
H -1.412 1.439 0.645
O 0.428 -0.880 -0.706
C -0.686 0.713 0.331
N 0.527 0.549 1.009
F 2.253 -0.915 0.558
H -1.453 -0.375 -1.474
C 1.088 -0.382 0.339
SMILES: Fc1ncco1

28
C7H17N2OP
H -2.271 2.608 -1.039
C -1.778 -1.192 1.272
H 1.696 -0.358 0.263
H -1.654 2.018 -2.583
H -0.185 1.869 0.109
H 1.597 -2.777 0.621
H 0.184 -2.811 -0.433
H 0.169 2.998 -1.184
H -2.036 0.876 -1.308
H -0.130 -0.926 3.825
H 0.720 1.071 -2.681
C -0.206 1.992 -0.977
H -2.467 -1.020 2.098
H 0.653 -0.157 2.437
N 2.121 1.292 -1.068
C 0.678 -2.250 0.360
N 1.001 -0.946 -0.168
H 1.415 -1.545 3.250
C 0.467 -1.112 2.932
C 0.786 1.001 -1.591
H 2.833 0.855 -1.639
P -0.431 -2.294 1.848
C 0.374 -0.426 -1.245
C -1.627 1.864 -1.505
H 2.293 2.289 -1.093
O -0.484 -1.016 -1.886
H -1.397 -0.232 0.923
H -2.322 -1.670 0.459
SMILES: CC[C@@H](N)C(=O)NCP(C)C

30
C10H15F2NOS
H -0.109 0.457 3.713
H 1.186 2.356 -2.200
C 0.772 -0.352 1.955
C -0.021 0.330 -0.370
C -0.394 -0.360 0.981
H 2.102 0.385 -0.078
H -0.801 -2.504 -2.228
C -1.093 1.355 -0.720
C 0.732 0.675 3.053
H -1.211 0.208 1.429
F -2.351 0.834 -0.662
F -1.067 2.364 0.200
H 1.352 1.963 0.168
H 0.935 -1.403 -1.073
S 0.791 0.090 -2.917
H -2.560 -1.405 -0.291
H -0.002 -2.457 0.632
N -1.739 -1.978 -0.417
H 1.658 0.660 3.619
C 1.603 1.392 -1.915
H 0.554 1.665 2.632
H -1.816 -1.071 -2.305
C 0.143 -0.751 -1.444
H -0.968 1.791 -1.708
C -1.096 -1.604 -1.685
C -0.874 -1.812 0.739
H 2.668 1.404 -2.127
O 1.687 -1.139 1.840
H -1.413 -2.154 1.622
C 1.331 1.061 -0.442
SMILES: CC(=O)[C@@H]1CNC[C@H]2SCC[C@@]21C(F)F

30
C10H15F2NOS
C -0.425 -0.263 0.363
S -1.366 -2.734 -0.045
C -1.816 0.302 0.625
C -0.886 -2.326 1.674
H 0.749 1.429 0.973
C 1.928 0.293 -0.440
N 1.814 -0.641 -1.544
F -1.747 1.257 1.603
H -0.899 3.266 0.243
C 0.095 1.857 -1.014
C -0.165 3.266 -0.562
C -0.478 -1.313 -0.756
H 2.426 -0.214 0.389
H 2.578 1.115 -0.741
H 0.834 -2.406 -2.061
C 0.581 0.871 0.049
F -2.327 0.917 -0.472
H 1.440 -0.145 -2.344
H -1.046 -0.940 -1.608
H -2.533 -0.452 0.943
H 1.020 -1.320 1.568
C -0.033 -1.054 1.623
H -0.340 -3.158 2.109
O -0.004 1.529 -2.179
H -1.795 -2.177 2.254
C 0.929 -1.740 -1.205
H -0.514 3.866 -1.396
H 1.395 -2.322 -0.407
H 0.757 3.689 -0.159
H -0.172 -0.450 2.520
SMILES: CC(=O)[C@@H]1CNC[C@H]2SCC[C@]21C(F)F